A relaxed molecule: calculated positions (Å); atoms in the order of the SMILES, hydrogens last

O=[N+]([O-])c1ccc(BCB(O)O)cc1:

Double bond: O1=N2
Aromatic bonds: C4:C5, C4:C14, C5:C6, C6:C7, C7:C13, C13:C14

Angles: O1–N2–O3 125°, O1–N2–C4 118°, O3–N2–C4 118°, N2–C4–C5 119°, N2–C4–C14 119°, C5–C4–C14 123°, C4–C5–C6 118°, C5–C6–C7 122°, C6–C7–B8 120°, C6–C7–C13 118°, B8–C7–C13 122°, C7–B8–C9 123°, B8–C9–B10 107°, C9–B10–O11 124°, C9–B10–O12 118°, O11–B10–O12 118°, C7–C13–C14 121°, C4–C14–C13 118°

| atom | x (Å) | y (Å) | z (Å) |
| --- | --- | --- | --- |
| O1 | 1.017 | 3.076 | -3.483 |
| N2 | 1.357 | 3.230 | -2.320 |
| O3 | 2.074 | 4.133 | -1.916 |
| C4 | 0.868 | 2.254 | -1.332 |
| C5 | 1.230 | 2.415 | -0.005 |
| C6 | 0.765 | 1.484 | 0.913 |
| C7 | -0.059 | 0.416 | 0.526 |
| B8 | -0.564 | -0.595 | 1.594 |
| C9 | -1.589 | -1.721 | 1.288 |
| B10 | -0.772 | -2.983 | 0.795 |
| O11 | -0.184 | -3.882 | 1.640 |
| O12 | -0.613 | -3.170 | -0.543 |
| C13 | -0.394 | 0.299 | -0.833 |
| C14 | 0.069 | 1.208 | -1.771 |
| H15 | 1.858 | 3.244 | 0.282 |
| H16 | 1.042 | 1.583 | 1.954 |
| H17 | -0.085 | -0.514 | 2.688 |
| H18 | -2.284 | -1.452 | 0.492 |
| H19 | -2.147 | -1.993 | 2.185 |
| H20 | -0.324 | -3.683 | 2.565 |
| H21 | -0.083 | -3.947 | -0.734 |
| H22 | -1.009 | -0.527 | -1.163 |
| H23 | -0.174 | 1.126 | -2.819 |